# Geometry, computed (gas phase, Å, at the energy minimum)

## Fc1ccc(/N=C/C=C\[C@@H]2CO2)cc1, C11H10FNO

Rotational constants (GHz): 1.979, 0.226, 0.211

24
Fc1ccc(/N=C/C=C\[C@@H]2CO2)cc1 C11H10FNO
F 5.35 1.29 -0.63
C 4.17 0.84 -0.19
C 3.03 1.60 -0.42
C 1.81 1.13 0.04
C 1.73 -0.08 0.73
N 0.52 -0.58 1.25
C -0.53 -0.49 0.53
C -1.81 -0.96 1.05
C -2.98 -0.89 0.40
C -3.22 -0.32 -0.94
C -4.51 0.30 -1.25
O -4.21 -1.01 -1.71
C 2.90 -0.80 0.99
C 4.12 -0.35 0.51
H 3.12 2.54 -0.95
H 0.92 1.72 -0.11
H -0.49 -0.07 -0.48
H -1.76 -1.38 2.04
H -3.87 -1.28 0.89
H -2.36 -0.01 -1.51
H -5.26 0.36 -0.47
H -4.55 1.07 -2.01
H 2.83 -1.72 1.55
H 5.03 -0.90 0.69

## Fc1ccc(/N=C/C=C/OC(F)(F)F)cc1, C10H7F4NO

Rotational constants (GHz): 2.393, 0.141, 0.137

23
Fc1ccc(/N=C/C=C/OC(F)(F)F)cc1 C10H7F4NO
F 0.39 4.81 2.91
C 0.21 3.61 2.34
C 1.26 3.01 1.68
C 1.07 1.76 1.09
C -0.17 1.13 1.18
N -0.42 -0.14 0.63
C 0.06 -0.40 -0.52
C -0.12 -1.71 -1.12
C 0.40 -1.95 -2.33
O 0.36 -3.11 -3.06
C -0.29 -4.19 -2.57
F -1.58 -3.95 -2.36
F 0.23 -4.61 -1.42
F -0.18 -5.16 -3.46
C -1.21 1.74 1.89
C -1.03 2.99 2.46
H 2.22 3.51 1.63
H 1.89 1.27 0.60
H 0.62 0.34 -1.10
H -0.67 -2.44 -0.56
H 0.96 -1.21 -2.88
H -2.15 1.23 1.98
H -1.82 3.49 3.00